Computed interaction energies (isolated molecules, molecules kept rigid in the shapes that they have in contact, zero with the same shapes far apart, machine-learned potential, ±0.004 eV):

[SiH3]c1cncs1 and hydrogen sulfide, S, N···S:

| distance (Å) | interaction energy (eV) |
| --- | --- |
| 3.12 | -0.071 |
| 3.32 | -0.146 |
| 3.52 | -0.163 |
| 3.72 | -0.154 |
| 3.92 | -0.135 |
| 4.22 | -0.104 |
| 4.52 | -0.077 |
| 5.02 | -0.047 |
| 5.52 | -0.029 |
| 6.52 | -0.012 |
| 7.52 | -0.006 |
| 9.52 | -0.002 |

O=C=NCS and hydrogen fluoride, F, N···H:

| distance (Å) | interaction energy (eV) |
| --- | --- |
| 1.45 | -0.039 |
| 1.65 | -0.246 |
| 1.85 | -0.289 |
| 2.05 | -0.267 |
| 2.25 | -0.224 |
| 2.55 | -0.159 |
| 2.85 | -0.108 |
| 3.35 | -0.054 |
| 3.85 | -0.027 |
| 4.85 | -0.006 |
| 5.85 | -0.001 |
| 7.85 | 0.000 |

O=C(S)C1CC1 and pyrrole, c1cc[nH]c1, S···N:

| distance (Å) | interaction energy (eV) |
| --- | --- |
| 3.16 | -0.199 |
| 3.36 | -0.312 |
| 3.56 | -0.339 |
| 3.76 | -0.322 |
| 3.96 | -0.287 |
| 4.26 | -0.227 |
| 4.56 | -0.174 |
| 5.06 | -0.110 |
| 5.56 | -0.070 |
| 6.56 | -0.031 |
| 7.56 | -0.016 |
| 9.56 | -0.006 |

CCC(Br)CC and 2-pyridone, O=c1cccc[nH]1, Br···H:

| distance (Å) | interaction energy (eV) |
| --- | --- |
| 2.11 | -0.156 |
| 2.31 | -0.314 |
| 2.51 | -0.348 |
| 2.71 | -0.329 |
| 2.91 | -0.290 |
| 3.21 | -0.226 |
| 3.51 | -0.172 |
| 4.01 | -0.110 |
| 4.51 | -0.072 |
| 5.51 | -0.035 |
| 6.51 | -0.019 |
| 8.51 | -0.008 |

COC=N and ethanol, CCO, N···H:

| distance (Å) | interaction energy (eV) |
| --- | --- |
| 1.55 | -0.130 |
| 1.75 | -0.299 |
| 1.95 | -0.335 |
| 2.15 | -0.315 |
| 2.35 | -0.274 |
| 2.65 | -0.209 |
| 2.95 | -0.153 |
| 3.45 | -0.090 |
| 3.95 | -0.054 |
| 4.95 | -0.022 |
| 5.95 | -0.010 |
| 7.95 | -0.004 |

CC(=O)NO and dimethyl sulfide, CSC, H···S:

| distance (Å) | interaction energy (eV) |
| --- | --- |
| 1.96 | -0.146 |
| 2.16 | -0.302 |
| 2.36 | -0.337 |
| 2.56 | -0.318 |
| 2.76 | -0.278 |
| 3.06 | -0.213 |
| 3.36 | -0.158 |
| 3.86 | -0.096 |
| 4.36 | -0.060 |
| 5.36 | -0.027 |
| 6.36 | -0.014 |
| 8.36 | -0.005 |